## Computed acidities (isolated molecules, 298.15 K, ±0.02 eV)

### NCC1CCCC(C2CC2)C1

ion formed: atom; deprotonation enthalpy (eV)
[NH-]CC1CCCC(C2CC2)C1: N; 17.135

### NCC1CCCC(C=O)C1

NCC1CCC[C-](C=O)C1: C; 15.639
[NH-]CC1CCCC(C=O)C1: N; 16.886

### NCC1CCCC(CN)C1

[NH-]CC1CCCC(CN)C1: N; 17.040

### NCC1CCCC(Cc2ccccc2)C1

[NH-]CC1CCCC(Cc2ccccc2)C1: N; 17.068

### NCC1CCCC(N)C1

[NH-]C1CCCC(CN)C1: N; 16.997
[NH-]CC1CCCC(N)C1: N; 17.070

### NCC1CCCC(O)C1

NCC1CCCC([O-])C1: O; 16.026

### NCC1CCCC(S)C1

NCC1CCCC([S-])C1: S; 15.206
[NH-]CC1CCCC(S)C1: N; 16.968

### NCC1CCCC([N+](=O)[O-])C1

NCC1CCC[C-]([N+](=O)[O-])C1: C; 15.399
[NH-]CC1CCCC([N+](=O)[O-])C1: N; 16.771